Conformers (computed, gas phase, atoms numbered as in the SMILES, hydrogens last, ±0.1 kcal/mol)

CP(C)CC(=O)Cc1ccc(F)cc1:

{"conformer": "1", "shape": "C1-P2-C4-C5 172°; P2-C4-C5-O6 -106°; C4-C5-C7-C8 51°; C5-C7-C8-C9 76°", "relative_energy_kcal_per_mol": 0.00}
{"conformer": "2", "shape": "C1-P2-C4-C5 170°; P2-C4-C5-O6 -105°; C4-C5-C7-C8 60°; C5-C7-C8-C9 -108°", "relative_energy_kcal_per_mol": 0.04}
{"conformer": "3", "shape": "C1-P2-C4-C5 165°; P2-C4-C5-O6 -118°; C4-C5-C7-C8 -104°; C5-C7-C8-C9 -64°", "relative_energy_kcal_per_mol": 0.16}
{"conformer": "4", "shape": "C1-P2-C4-C5 60°; P2-C4-C5-O6 -81°; C4-C5-C7-C8 -156°; C5-C7-C8-C9 -64°", "relative_energy_kcal_per_mol": 0.64}
{"conformer": "5", "shape": "C1-P2-C4-C5 76°; P2-C4-C5-O6 -93°; C4-C5-C7-C8 -162°; C5-C7-C8-C9 -81°", "relative_energy_kcal_per_mol": 0.78}

C#C[C@H]1N[C@H]1NC(C)=O:

{"conformer": "1", "shape": "N4-C5-N6-C7 175°; C5-N6-C7-C8 -172°", "relative_energy_kcal_per_mol": 0.00}
{"conformer": "2", "shape": "N4-C5-N6-C7 -87°; C5-N6-C7-C8 -5°", "relative_energy_kcal_per_mol": 1.11}
{"conformer": "3", "shape": "N4-C5-N6-C7 -76°; C5-N6-C7-C8 -10°", "relative_energy_kcal_per_mol": 2.03}
{"conformer": "4", "shape": "N4-C5-N6-C7 -1°; C5-N6-C7-C8 169°; hydrogen bond N4-H···O9 1.98 Å", "relative_energy_kcal_per_mol": 2.15}
{"conformer": "5", "shape": "N4-C5-N6-C7 147°; C5-N6-C7-C8 11°", "relative_energy_kcal_per_mol": 2.18}

CSC/C=C/COP(=O)(O)O:

{"conformer": "1", "shape": "C1-S2-C3-C4 -64°; S2-C3-C4-C5 -96°; C4-C5-C6-O7 -101°; C5-C6-O7-P8 61°; C6-O7-P8-O9 36°", "relative_energy_kcal_per_mol": 0.00}
{"conformer": "2", "shape": "C1-S2-C3-C4 82°; S2-C3-C4-C5 -94°; C4-C5-C6-O7 -92°; C5-C6-O7-P8 73°; C6-O7-P8-O9 32°", "relative_energy_kcal_per_mol": 1.44}
{"conformer": "3", "shape": "C1-S2-C3-C4 81°; S2-C3-C4-C5 -94°; C4-C5-C6-O7 -91°; C5-C6-O7-P8 75°; C6-O7-P8-O9 31°", "relative_energy_kcal_per_mol": 2.41}
{"conformer": "4", "shape": "C1-S2-C3-C4 164°; S2-C3-C4-C5 -105°; C4-C5-C6-O7 -105°; C5-C6-O7-P8 64°; C6-O7-P8-O9 35°", "relative_energy_kcal_per_mol": 3.10}
{"conformer": "5", "shape": "C1-S2-C3-C4 67°; S2-C3-C4-C5 -113°; C4-C5-C6-O7 -122°; C5-C6-O7-P8 170°; C6-O7-P8-O9 179°", "relative_energy_kcal_per_mol": 4.89}

CP(C)[C@H](CO)[C@H](O)[C@@H](NO)c1nnon1:

{"conformer": "1", "shape": "C1-P2-C4-C5 -67°; P2-C4-C5-O6 -78°; C4-C5-O6-H26 -169°; P2-C4-C7-O8 54°; C4-C7-O8-H28 59°; hydrogen bond O8-H···O6 1.97 Å", "relative_energy_kcal_per_mol": 0.00}
{"conformer": "2", "shape": "C1-P2-C4-C5 -70°; P2-C4-C5-O6 -77°; C4-C5-O6-H26 173°; P2-C4-C7-O8 -56°; C4-C7-O8-H28 51°; hydrogen bond O11-H···O6 1.92 Å", "relative_energy_kcal_per_mol": 1.38}
{"conformer": "3", "shape": "C1-P2-C4-C5 -76°; P2-C4-C5-O6 166°; C4-C5-O6-H26 172°; P2-C4-C7-O8 37°; C4-C7-O8-H28 -67°", "relative_energy_kcal_per_mol": 2.20}
{"conformer": "4", "shape": "C1-P2-C4-C5 -71°; P2-C4-C5-O6 -78°; C4-C5-O6-H26 -177°; P2-C4-C7-O8 -54°; C4-C7-O8-H28 46°", "relative_energy_kcal_per_mol": 2.92}
{"conformer": "5", "shape": "C1-P2-C4-C5 97°; P2-C4-C5-O6 161°; C4-C5-O6-H26 -170°; P2-C4-C7-O8 -54°; C4-C7-O8-H28 180°; hydrogen bond O8-H···N13 2.10 Å", "relative_energy_kcal_per_mol": 3.18}

CP(C)[C@H](CO)[C@@H](O)[C@H](NO)c1nnon1:

{"conformer": "1", "shape": "C1-P2-C4-C5 178°; P2-C4-C5-O6 -75°; C4-C5-O6-H26 169°; P2-C4-C7-O8 47°; C4-C7-O8-H28 44°; hydrogen bond O8-H···O6 1.99 Å", "relative_energy_kcal_per_mol": 0.00}
{"conformer": "2", "shape": "C1-P2-C4-C5 -66°; P2-C4-C5-O6 -87°; C4-C5-O6-H26 14°; P2-C4-C7-O8 59°; C4-C7-O8-H28 -161°; hydrogen bond O6-H···O8 1.98 Å; hydrogen bond O8-H···O11 2.17 Å", "relative_energy_kcal_per_mol": 0.62}
{"conformer": "3", "shape": "C1-P2-C4-C5 82°; P2-C4-C5-O6 167°; C4-C5-O6-H26 -61°; P2-C4-C7-O8 76°; C4-C7-O8-H28 168°", "relative_energy_kcal_per_mol": 0.82}
{"conformer": "4", "shape": "C1-P2-C4-C5 -165°; P2-C4-C5-O6 67°; C4-C5-O6-H26 -58°; P2-C4-C7-O8 83°; C4-C7-O8-H28 154°", "relative_energy_kcal_per_mol": 0.85}
{"conformer": "5", "shape": "C1-P2-C4-C5 174°; P2-C4-C5-O6 159°; C4-C5-O6-H26 178°; P2-C4-C7-O8 53°; C4-C7-O8-H28 168°", "relative_energy_kcal_per_mol": 1.07}

CP(C)[C@H](CO)[C@@H](O)[C@@H](NO)c1nnon1:

{"conformer": "1", "shape": "C1-P2-C4-C5 -70°; P2-C4-C5-O6 -84°; C4-C5-O6-H26 174°; P2-C4-C7-O8 169°; C4-C7-O8-H28 -70°; hydrogen bond O8-H···O6 2.13 Å", "relative_energy_kcal_per_mol": 0.00}
{"conformer": "2", "shape": "C1-P2-C4-C5 -70°; P2-C4-C5-O6 168°; C4-C5-O6-H26 178°; P2-C4-C7-O8 112°; C4-C7-O8-H28 80°; hydrogen bond O11-H···O6 1.81 Å", "relative_energy_kcal_per_mol": 0.36}
{"conformer": "3", "shape": "C1-P2-C4-C5 89°; P2-C4-C5-O6 -55°; C4-C5-O6-H26 -64°; P2-C4-C7-O8 100°; C4-C7-O8-H28 172°; hydrogen bond O6-H···O8 2.01 Å; hydrogen bond O8-H···O11 1.91 Å", "relative_energy_kcal_per_mol": 1.51}
{"conformer": "4", "shape": "C1-P2-C4-C5 -88°; P2-C4-C5-O6 162°; C4-C5-O6-H26 -166°; P2-C4-C7-O8 49°; C4-C7-O8-H28 90°; hydrogen bond N10-H···O6 2.07 Å", "relative_energy_kcal_per_mol": 1.79}
{"conformer": "5", "shape": "C1-P2-C4-C5 96°; P2-C4-C5-O6 65°; C4-C5-O6-H26 -59°; P2-C4-C7-O8 82°; C4-C7-O8-H28 -161°; hydrogen bond O8-H···N16 2.25 Å", "relative_energy_kcal_per_mol": 2.16}